**Calculated bonds broken and formed (isolated molecules, 298.15 K, bond dissociation enthalpies in kcal/mol, ±0.6 kcal/mol)**

C=Cc1cccc(S(=O)(=O)NCCO)c1 + ammonia, N → C=Cc1cccc(S(N)(=O)=O)c1 + ethanolamine, NCCO
Broken: S-N in C=Cc1cccc(S(=O)(=O)NCCO)c1 74.3, N-H in ammonia, N 107.2
Formed: S-N in C=Cc1cccc(S(N)(=O)=O)c1 76.3, N-H in ethanolamine, NCCO 100.3
ΔH = 181.5 - 176.6 = 4.9 kcal/mol

C=Cc1cccc(S(=O)(=O)NCF)c1 + water, O → C=Cc1cccc(S(=O)(=O)NCO)c1 + hydrogen fluoride, F
Broken: C-F in C=Cc1cccc(S(=O)(=O)NCF)c1 111.7, O-H in water, O 118.6
Formed: C-O in C=Cc1cccc(S(=O)(=O)NCO)c1 95.1, F-H in hydrogen fluoride, F 136.3
ΔH = 230.3 - 231.4 = -1.1 kcal/mol

C=Cc1cccc(S(=O)(=O)NCOC)c1 + hydrogen sulfide, S → COCS + C=Cc1cccc(S(N)(=O)=O)c1
Broken: C-N in C=Cc1cccc(S(=O)(=O)NCOC)c1 91.6, S-H in hydrogen sulfide, S 90.9
Formed: C-S in COCS 72.4, N-H in C=Cc1cccc(S(N)(=O)=O)c1 108.2
ΔH = 182.5 - 180.6 = 1.9 kcal/mol

CC(=O)CNS(=O)(=O)c1cccc(C#N)c1 + hydrogen bromide, Br → CC(=O)Br + CNS(=O)(=O)c1cccc(C#N)c1
Broken: C-C in CC(=O)CNS(=O)(=O)c1cccc(C#N)c1 80.6, Br-H in hydrogen bromide, Br 87.2
Formed: C-Br in CC(=O)Br 69.3, C-H in CNS(=O)(=O)c1cccc(C#N)c1 95.3
ΔH = 167.8 - 164.6 = 3.2 kcal/mol